## Calculated conformers (gas phase, atoms numbered as in the SMILES, hydrogens last, ±0.1 kcal/mol)

### CN(/C=C\CF)CCF

conformer: shape, energy above the lowest (kcal/mol)
1: C1-N2-C3-C4 -1°; C3-C4-C5-F6 85°; C1-N2-C7-C8 80°; N2-C7-C8-F9 -67°, 0.00
2: C1-N2-C3-C4 -178°; C3-C4-C5-F6 82°; C1-N2-C7-C8 81°; N2-C7-C8-F9 -68°, 0.56
3: C1-N2-C3-C4 -1°; C3-C4-C5-F6 83°; C1-N2-C7-C8 79°; N2-C7-C8-F9 -179°, 0.84
4: C1-N2-C3-C4 179°; C3-C4-C5-F6 -88°; C1-N2-C7-C8 85°; N2-C7-C8-F9 66°, 0.98

### CN(/C=C\CF)C[N+](=O)[O-]

1: C1-N2-C3-C4 157°; C3-C4-C5-F6 91°; C1-N2-C7-N8 67°; N2-C7-N8-O9 -168°, 0.00
2: C1-N2-C3-C4 -2°; C3-C4-C5-F6 -82°; C1-N2-C7-N8 -74°; N2-C7-N8-O9 -84°, 0.97
3: C1-N2-C3-C4 10°; C3-C4-C5-F6 -81°; C1-N2-C7-N8 76°; N2-C7-N8-O9 -83°, 2.42

### CN(/C=C/CF)C[SiH3]

1: C1-N2-C3-C4 9°; C3-C4-C5-F6 111°; C1-N2-C7-Si8 68°, 0.00
2: C1-N2-C3-C4 155°; C3-C4-C5-F6 110°; C1-N2-C7-Si8 126°, 0.03
3: C1-N2-C3-C4 147°; C3-C4-C5-F6 7°; C1-N2-C7-Si8 136°, 1.82
4: C1-N2-C3-C4 7°; C3-C4-C5-F6 7°; C1-N2-C7-Si8 66°, 1.83